**Calculated bonds broken and formed (gas phase, 298.15 K, bond dissociation enthalpies in kcal/mol, machine-learned potential, ±0.6 kcal/mol)**

CN=C(Cc1ccco1)c1ccc([N+](=O)[O-])cc1 + methane, C → ethane, CC + N=C(Cc1ccco1)c1ccc([N+](=O)[O-])cc1; broken C-N in CN=C(Cc1ccco1)c1ccc([N+](=O)[O-])cc1 74.8, C-H in methane, C 104.7; formed C-C in ethane, CC 90.0, N-H in N=C(Cc1ccco1)c1ccc([N+](=O)[O-])cc1 93.0; ΔH 179.5 - 183.0 = -3.5 kcal/mol

CN=C(Cc1cccs1)C(=O)O + chloromethane, CCl → CN=C(C)C(=O)O + 2-chloromethylthiophene, ClCc1cccs1; broken C-C in CN=C(Cc1cccs1)C(=O)O 77.1, C-Cl in chloromethane, CCl 83.6; formed C-C in CN=C(C)C(=O)O 92.9, C-Cl in 2-chloromethylthiophene, ClCc1cccs1 68.3; ΔH 160.7 - 161.2 = -0.5 kcal/mol

CN=C(Cc1ccncc1)C(=O)O + water, O → CN=C(O)Cc1ccncc1 + formic acid, O=CO; broken C-C in CN=C(Cc1ccncc1)C(=O)O 90.4, O-H in water, O 118.6; formed C-O in CN=C(O)Cc1ccncc1 105.2, C-H in formic acid, O=CO 98.4; ΔH 209.0 - 203.6 = 5.4 kcal/mol